Vibrations of COC(=O)[C@@H]1CC[C@H]2CCOC[C@@]2(N)C1, C11H19NO3, calculated (gas phase, harmonic)

Frequencies (harmonic, cm-1): 26, 62, 94, 147, 153, 167, 204, 218, 252, 262, 280, 309, 326, 357, 368, 408, 437, 451, 486, 497, 528, 566, 630, 720, 753, 780, 834, 844, 866, 878, 914, 927, 935, 959, 989, 1005, 1013, 1049, 1056, 1074, 1090, 1114, 1142, 1144, 1152, 1185, 1189, 1211, 1220, 1237, 1248, 1250, 1270, 1284, 1315, 1326, 1332, 1350, 1356, 1366, 1378, 1384, 1399, 1411, 1419, 1431, 1479, 1486, 1488, 1490, 1496, 1500, 1506, 1509, 1515, 1647, 1791, 2994, 2997, 3011, 3016, 3031, 3038, 3043, 3054, 3065, 3072, 3083, 3088, 3095, 3108, 3110, 3146, 3180, 3490, 3581
Zero-point energy: 188.9 kcal/mol
Entropy at 298.15 K (vibrations below 60 cm^-1 counted as 60): 489.5 J/(mol K)
Rotational constants (GHz): 1.297, 0.339, 0.312